Deprotonation enthalpies of NC(O)(Cc1ccc(F)cc1)C1CC1 (calculated, gas phase, 298.15 K, ±0.03 eV):

ion formed: atom | deprotonation enthalpy (eV)
NC([O-])(Cc1ccc(F)cc1)C1CC1: O | 15.557
[NH-]C(O)(Cc1ccc(F)cc1)C1CC1: N | 16.206